# Calculated electron affinities of radicals (isolated molecules, 298.15 K, ±0.6 kcal/mol)

radical	anion	electron affinity (kcal/mol)
[CH2]C(=O)Oc1cccc(O)c1SC	[CH2-]C(=O)Oc1cccc(O)c1SC	52.2
CSc1c([O])cccc1OC(C)=O	CSc1c([O-])cccc1OC(C)=O	62.0